Computed geometry and vibrations (gas phase, Å, at the energy minimum):

CC(=O)[C@@H]1CO[C@H](CO)C1, C7H12O3

Vibrational wavenumbers, cm⁻¹: 56, 69, 105, 126, 176, 230, 283, 301, 314, 398, 425, 495, 593, 617, 671, 745, 758, 845, 896, 944, 953, 978, 1009, 1025, 1058, 1097, 1101, 1110, 1147, 1204, 1229, 1259, 1270, 1288, 1306, 1344, 1354, 1371, 1394, 1404, 1413, 1436, 1477, 1481, 1505, 1509, 1524, 1763, 2992, 3018, 3034, 3048, 3080, 3105, 3106, 3111, 3118, 3134, 3164, 3817
Zero-point energy: 495 kJ/mol
Entropy at 298.15 K (vibrations below 60 cm^-1 counted as 60): 417.1 J/(mol K)
Rotational constants (GHz): 2.282, 0.949, 0.836

22
CC(=O)[C@@H]1CO[C@H](CO)C1
C -1.0248 -1.5658 1.2885
C -1.2382 -1.7031 -0.1992
O -2.0412 -2.4907 -0.6523
C -0.4098 -0.8322 -1.1240
C 1.1004 -0.9988 -0.8809
O 1.4767 0.0646 -0.0239
C 0.7629 1.2068 -0.4900
C 0.7768 2.2318 0.6215
O 0.1831 1.7289 1.8018
C -0.6233 0.6800 -0.8796
H -1.5711 -2.3505 1.8017
H 0.0361 -1.6219 1.5319
H -1.3755 -0.5916 1.6299
H -0.6759 -1.1225 -2.1377
H 1.6383 -0.9207 -1.8305
H 1.3736 -1.9362 -0.4003
H 1.2760 1.6170 -1.3688
H 1.8075 2.5454 0.8066
H 0.2005 3.1062 0.3230
H 0.6564 0.9203 2.0164
H -1.0044 1.1763 -1.7687
H -1.3239 0.8567 -0.0656

CC(=O)[C@@H]1CO[C@@H](Cl)C1, C6H9ClO2

Vibrational wavenumbers, cm⁻¹: 33, 56, 122, 136, 195, 243, 323, 391, 413, 565, 592, 627, 676, 772, 820, 945, 947, 966, 974, 998, 1013, 1076, 1111, 1147, 1187, 1217, 1249, 1284, 1298, 1315, 1340, 1377, 1399, 1407, 1473, 1486, 1494, 1522, 1778, 3041, 3060, 3079, 3084, 3109, 3120, 3156, 3164, 3167
Zero-point energy: 382 kJ/mol
Entropy at 298.15 K (vibrations below 60 cm^-1 counted as 60): 400.7 J/(mol K)
Rotational constants (GHz): 3.160, 0.761, 0.742

18
CC(=O)[C@@H]1CO[C@@H](Cl)C1
C 0.2154 0.2170 -2.5759
C -0.1074 0.8290 -1.2380
O -0.7180 1.8687 -1.1386
C 0.3609 0.0425 -0.0253
C -0.5885 -1.1565 0.2417
O -1.1677 -0.9244 1.5251
C -0.2797 -0.1634 2.2541
Cl 1.0558 -1.2059 2.9377
C 0.3032 0.8371 1.2792
H 1.2907 0.2879 -2.7463
H -0.3129 0.7416 -3.3656
H -0.0406 -0.8430 -2.5885
H 1.3633 -0.3359 -0.2215
H -1.4110 -1.2286 -0.4670
H -0.0387 -2.0970 0.2565
H -0.7899 0.2446 3.1177
H 1.2661 1.2260 1.5934
H -0.4012 1.6602 1.1611

CC(=O)[C@@H]1CO[C@@H](S(C)(=O)=O)C1, C7H12O4S

Vibrational wavenumbers, cm⁻¹: 40, 58, 80, 99, 113, 155, 186, 225, 242, 273, 307, 336, 382, 396, 508, 526, 538, 583, 689, 721, 753, 784, 816, 917, 940, 960, 966, 975, 984, 992, 1023, 1080, 1112, 1124, 1183, 1199, 1206, 1240, 1247, 1296, 1318, 1342, 1348, 1368, 1376, 1393, 1407, 1458, 1467, 1473, 1482, 1486, 1523, 1774, 3044, 3056, 3065, 3084, 3093, 3103, 3113, 3126, 3160, 3166, 3171, 3183
Zero-point energy: 507 kJ/mol
Entropy at 298.15 K (vibrations below 60 cm^-1 counted as 60): 468.4 J/(mol K)
Rotational constants (GHz): 2.076, 0.472, 0.458

24
CC(=O)[C@@H]1CO[C@@H](S(C)(=O)=O)C1
C 1.5507 2.3646 2.2864
C 1.3795 1.0140 1.6421
O 1.5404 -0.0171 2.2561
C 0.9785 1.0070 0.1768
C -0.5366 1.1963 0.0580
O -1.0671 -0.0989 0.3343
C -0.1849 -1.0517 -0.2123
S -0.8500 -1.6348 -1.7821
C -2.4402 -2.2560 -1.3393
O -0.0266 -2.7235 -2.2244
O -1.0379 -0.4881 -2.6282
C 1.1685 -0.3696 -0.4605
H 1.6725 2.2515 3.3586
H 2.4347 2.8474 1.8671
H 0.7003 3.0109 2.0705
H 1.5090 1.7968 -0.3550
H -0.8040 1.5085 -0.9523
H -0.9681 1.8806 0.7849
H -0.1285 -1.9093 0.4560
H -2.3147 -3.1058 -0.6742
H -3.0054 -1.4577 -0.8684
H -2.9070 -2.5665 -2.2710
H 1.9742 -0.9285 0.0036
H 1.3627 -0.2702 -1.5268